**Calculated vibrations (gas phase, harmonic)**

**O=CC[C@@H](CCCO)Cc1ccccc1, C13H18O2**

Frequencies (harmonic, cm-1): 30, 41, 59, 71, 101, 145, 161, 174, 190, 228, 253, 282, 334, 354, 408, 412, 424, 504, 530, 545, 593, 628, 686, 711, 728, 745, 774, 825, 841, 859, 894, 920, 928, 935, 974, 987, 1005, 1019, 1024, 1046, 1050, 1078, 1108, 1114, 1131, 1146, 1168, 1176, 1199, 1205, 1238, 1239, 1264, 1292, 1315, 1335, 1352, 1359, 1375, 1386, 1396, 1410, 1414, 1425, 1436, 1448, 1484, 1486, 1491, 1499, 1518, 1533, 1632, 1654, 1774, 2942, 3006, 3008, 3015, 3017, 3037, 3044, 3049, 3066, 3070, 3089, 3098, 3165, 3170, 3186, 3195, 3208, 3778
Zero-point energy: 752 kJ/mol
Entropy at 298.15 K (vibrations below 60 cm^-1 counted as 60): 509.9 J/(mol K)
Rotational constants (GHz): 0.993, 0.373, 0.318

**c1cnc2c3c(ncc2n1)CCCC3, C11H11N3**

Frequencies (harmonic, cm-1): 77, 102, 147, 215, 226, 303, 309, 401, 434, 446, 463, 499, 542, 548, 559, 616, 678, 693, 746, 814, 849, 874, 879, 899, 913, 919, 954, 992, 993, 1016, 1047, 1094, 1109, 1122, 1158, 1163, 1213, 1225, 1265, 1275, 1299, 1326, 1357, 1374, 1381, 1384, 1390, 1405, 1451, 1471, 1481, 1488, 1498, 1506, 1510, 1604, 1616, 1636, 3024, 3026, 3030, 3034, 3087, 3088, 3092, 3095, 3165, 3172, 3182
Zero-point energy: 538 kJ/mol
Entropy at 298.15 K (vibrations below 60 cm^-1 counted as 60): 413.2 J/(mol K)
Rotational constants (GHz): 1.563, 0.549, 0.414

**C[Si](C)(CN)c1nccnc1Cl, C7H12ClN3Si**

Frequencies (harmonic, cm-1): 39, 75, 108, 119, 122, 133, 142, 159, 181, 194, 220, 273, 314, 336, 367, 408, 457, 459, 520, 625, 652, 684, 704, 731, 762, 794, 807, 814, 857, 870, 874, 928, 989, 1071, 1074, 1080, 1107, 1161, 1197, 1231, 1276, 1288, 1292, 1364, 1366, 1459, 1459, 1460, 1468, 1471, 1475, 1555, 1586, 1660, 2976, 3031, 3035, 3042, 3109, 3115, 3131, 3138, 3183, 3200, 3496, 3581
Zero-point energy: 490 kJ/mol
Entropy at 298.15 K (vibrations below 60 cm^-1 counted as 60): 494.5 J/(mol K)
Rotational constants (GHz): 0.926, 0.632, 0.438

**CC(=O)Nc1cccc(NC(=O)CBr)c1, C10H11BrN2O2**

Frequencies (harmonic, cm-1): 18, 34, 43, 57, 72, 78, 88, 116, 191, 252, 259, 306, 337, 346, 417, 458, 473, 533, 542, 550, 609, 626, 646, 657, 692, 702, 722, 795, 823, 895, 897, 907, 928, 978, 996, 1009, 1014, 1042, 1057, 1118, 1180, 1187, 1203, 1251, 1259, 1281, 1284, 1339, 1367, 1406, 1450, 1456, 1480, 1498, 1521, 1578, 1595, 1655, 1663, 1738, 1763, 3055, 3118, 3132, 3164, 3178, 3187, 3202, 3226, 3262, 3588, 3635
Zero-point energy: 527 kJ/mol
Entropy at 298.15 K (vibrations below 60 cm^-1 counted as 60): 531.7 J/(mol K)
Rotational constants (GHz): 1.338, 0.151, 0.136